## Conformers, calculated (gas phase, atoms numbered as in the SMILES, hydrogens last, ±0.1 kcal/mol)

### C=C[C@H]1CN[C@]2(N)CC[C@H](NN)[C@H](NC)[C@]12NO

| conformer | shape | relative energy (kcal/mol) |
| --- | --- | --- |
| 1 | C1-C2-C3-C4 2°; N5-C6-N7-H26 42°; C9-C10-N11-N12 75°; C10-N11-N12-H34 87°; C10-C13-N14-C15 70°; N5 on C6 equatorial; N7 on C6 axial; N11 on C10 axial; N14 on C13 equatorial; N17 on C16 equatorial; C3 on C16 axial; hydrogen bond N11-H···N14 2.26 Å; hydrogen bond N14-H···O18 2.00 Å | 0.00 |
| 2 | C1-C2-C3-C4 15°; N5-C6-N7-H26 -131°; C9-C10-N11-N12 165°; C10-N11-N12-H34 161°; C10-C13-N14-C15 75°; N5 on C6 equatorial; N7 on C6 axial; N11 on C10 axial; N14 on C13 equatorial; N17 on C16 equatorial; C3 on C16 axial; hydrogen bond N12-H···N14 2.05 Å; hydrogen bond O18-H···N7 1.88 Å | 2.26 |
| 3 | C1-C2-C3-C4 118°; N5-C6-N7-H26 26°; C9-C10-N11-N12 74°; C10-N11-N12-H34 -89°; C10-C13-N14-C15 77°; N5 on C6 axial; N7 on C6 equatorial; N11 on C10 equatorial; N14 on C13 axial; N17 on C16 axial; C3 on C16 equatorial | 2.89 |
| 4 | C1-C2-C3-C4 7°; N5-C6-N7-H26 -71°; C9-C10-N11-N12 174°; C10-N11-N12-H34 -88°; C10-C13-N14-C15 107°; hydrogen bond N7-H···O18 2.17 Å | 4.55 |
| 5 | C1-C2-C3-C4 -6°; N5-C6-N7-H26 -46°; C9-C10-N11-N12 -179°; C10-N11-N12-H34 -90°; C10-C13-N14-C15 70°; N5 on C6 equatorial; N7 on C6 axial; N11 on C10 axial; N14 on C13 equatorial; N17 on C16 equatorial; C3 on C16 axial; hydrogen bond N12-H···N14 2.06 Å; hydrogen bond N14-H···O18 1.93 Å | 5.06 |

### C=C[C@H]1CN[C@]2(N)CC[C@H](NN)[C@H](NC)[C@@]12NO

| conformer | shape | relative energy (kcal/mol) |
| --- | --- | --- |
| 1 | C1-C2-C3-C4 6°; N5-C6-N7-H26 -66°; C9-C10-N11-N12 69°; C10-N11-N12-H34 -34°; C10-C13-N14-C15 86°; N5 on C6 equatorial; N7 on C6 axial; N11 on C10 axial; N14 on C13 equatorial; N17 on C16 axial; C3 on C16 equatorial; hydrogen bond O18-H···N5 1.95 Å | 0.00 |
| 2 | C1-C2-C3-C4 129°; N5-C6-N7-H26 58°; C9-C10-N11-N12 66°; C10-N11-N12-H34 149°; C10-C13-N14-C15 95°; N5 on C6 equatorial; N7 on C6 axial; N11 on C10 axial; N14 on C13 equatorial; N17 on C16 axial; C3 on C16 equatorial; hydrogen bond O18-H···N5 1.93 Å | 0.68 |
| 3 | C1-C2-C3-C4 113°; N5-C6-N7-H26 -74°; C9-C10-N11-N12 62°; C10-N11-N12-H34 151°; C10-C13-N14-C15 113°; N5 on C6 equatorial; N7 on C6 axial; N11 on C10 axial; N14 on C13 equatorial; N17 on C16 axial; C3 on C16 equatorial; hydrogen bond O18-H···N14 1.83 Å | 1.84 |
| 4 | C1-C2-C3-C4 86°; N5-C6-N7-H26 -75°; C9-C10-N11-N12 156°; C10-N11-N12-H34 -140°; C10-C13-N14-C15 149°; N5 on C6 equatorial; N7 on C6 axial; N11 on C10 axial; N14 on C13 equatorial; N17 on C16 axial; C3 on C16 equatorial; hydrogen bond O18-H···N14 1.79 Å | 2.78 |
| 5 | C1-C2-C3-C4 133°; N5-C6-N7-H26 -180°; C9-C10-N11-N12 -63°; C10-N11-N12-H34 -22°; C10-C13-N14-C15 80°; hydrogen bond O18-H···N5 1.87 Å | 6.31 |